# Computed reaction enthalpies from bond strengths (gas phase, 298.15 K, bond dissociation enthalpies in kJ/mol, ±3 kJ/mol)

N#Cc1cccc(-c2ccc(F)cc2)c1 + [H][H] (hydrogen) -> N#Cc1ccccc1 (benzonitrile) + Fc1ccccc1 (fluorobenzene)
Broken: C-C in N#Cc1cccc(-c2ccc(F)cc2)c1 499, H-H in [H][H] (hydrogen) 435
Formed: C-H in N#Cc1ccccc1 (benzonitrile) 474, C-H in Fc1ccccc1 (fluorobenzene) 476
ΔH = 934 - 950 = -16 kJ/mol

N#Cc1cccc(-c2ccccc2)c1 + CCl (chloromethane) -> CC#N (acetonitrile) + Clc1cccc(-c2ccccc2)c1
Broken: C-C in N#Cc1cccc(-c2ccccc2)c1 559, C-Cl in CCl (chloromethane) 350
Formed: C-C in CC#N (acetonitrile) 512, C-Cl in Clc1cccc(-c2ccccc2)c1 405
ΔH = 909 - 917 = -8 kJ/mol